**Conformers (calculated, isolated molecules, atoms numbered as in the SMILES, hydrogens last, ±0.1 kcal/mol)**

CSc1cc(C(=O)NCc2nnc(Cl)s2)co1

| conformer | shape | energy above the lowest (kcal/mol) |
| --- | --- | --- |
| 1 | C1-S2-C3-C4 -116°; C4-C5-C6-O7 172°; C5-C6-N8-C9 -178°; C6-N8-C9-C10 77°; N8-C9-C10-N11 112° | 0.00 |
| 2 | C1-S2-C3-C4 118°; C4-C5-C6-O7 -180°; C5-C6-N8-C9 -177°; C6-N8-C9-C10 77°; N8-C9-C10-N11 111° | 0.04 |
| 3 | C1-S2-C3-C4 1°; C4-C5-C6-O7 -14°; C5-C6-N8-C9 -177°; C6-N8-C9-C10 77°; N8-C9-C10-N11 111° | 1.05 |
| 4 | C1-S2-C3-C4 -112°; C4-C5-C6-O7 -180°; C5-C6-N8-C9 178°; C6-N8-C9-C10 -174°; N8-C9-C10-N11 0° | 1.36 |

CSc1cc(C(=O)c2cnccc2C=O)on1

| conformer | shape | energy above the lowest (kcal/mol) |
| --- | --- | --- |
| 1 | C1-S2-C3-C4 180°; C4-C5-C6-O7 -9°; C5-C6-C8-C9 123°; C12-C13-C14-O15 162° | 0.00 |
| 2 | C1-S2-C3-C4 179°; C4-C5-C6-O7 -11°; C5-C6-C8-C9 -38°; C12-C13-C14-O15 -19° | 0.19 |
| 3 | C1-S2-C3-C4 179°; C4-C5-C6-O7 11°; C5-C6-C8-C9 -132°; C12-C13-C14-O15 11° | 0.82 |
| 4 | C1-S2-C3-C4 179°; C4-C5-C6-O7 -163°; C5-C6-C8-C9 43°; C12-C13-C14-O15 15° | 1.32 |

CSc1cc([C@@H](C)[C@@H]2CC[C@H](/C=N/O)CN[C@@H]2C(=O)O)ccc1O

| conformer | shape | energy above the lowest (kcal/mol) |
| --- | --- | --- |
| 1 | C1-S2-C3-C4 75°; C4-C5-C6-C7 127°; C5-C6-C8-C9 165°; C10-C11-C12-N13 -5°; C12-N13-O14-H40 180°; hydrogen bond O20-H···N16 1.90 Å | 0.00 |
| 2 | C1-S2-C3-C4 -92°; C4-C5-C6-C7 125°; C5-C6-C8-C9 177°; C10-C11-C12-N13 132°; C12-N13-O14-H40 179°; hydrogen bond O20-H···N16 1.83 Å | 0.53 |
| 3 | C1-S2-C3-C4 74°; C4-C5-C6-C7 120°; C5-C6-C8-C9 -179°; C10-C11-C12-N13 118°; C12-N13-O14-H40 180°; hydrogen bond O20-H···N16 1.86 Å | 0.84 |
| 4 | C1-S2-C3-C4 -92°; C4-C5-C6-C7 123°; C5-C6-C8-C9 -179°; C10-C11-C12-N13 -8°; C12-N13-O14-H40 180°; hydrogen bond O20-H···N16 1.98 Å | 0.92 |
| 5 | C1-S2-C3-C4 -91°; C4-C5-C6-C7 140°; C5-C6-C8-C9 64°; C10-C11-C12-N13 124°; C12-N13-O14-H40 180°; hydrogen bond O20-H···N16 1.86 Å | 1.04 |

CSc1cc(C(F)F)c(F)nn1

| conformer | shape | energy above the lowest (kcal/mol) |
| --- | --- | --- |
| 1 | C1-S2-C3-C4 -180°; C4-C5-C6-F7 13° | 0.00 |
| 2 | C1-S2-C3-C4 -180°; C4-C5-C6-F7 121° | 1.54 |